**Bond lengths and angles (calculated, gas phase, atoms numbered as in the SMILES, hydrogens last)**

**O=S(=O)(c1ccccn1)[C@H]1CNCC[C@@H]2C[C@@H]21**

bond	length (Å)
O1=S2	1.441
S2=O3	1.432
S2-C4	1.788
C4:C5	1.386
C5:C6	1.390
C6:C7	1.387
C7:C8	1.392
C8:N9	1.333
S2-C10	1.793
C10-C11	1.540
C11-N12	1.446
N12-C13	1.454
C13-C14	1.526
C14-C15	1.511
C15-C16	1.505
C16-C17	1.509
N9:C4	1.330
C17-C10	1.510
C17-C15	1.504

angle	value (degrees)
O1-S2-O3	119.3
O1-S2-C4	106.3
O1-S2-C10	110.3
O3-S2-C4	108.0
O3-S2-C10	108.6
C4-S2-C10	103.0
S2-C4-C5	119.2
S2-C4-N9	115.5
C5-C4-N9	125.3
C4-C5-C6	117.2
C5-C6-C7	118.8
C6-C7-C8	118.9
C7-C8-N9	123.2
C8-N9-C4	116.6

**O=S(=O)(c1ccccn1)c1cccc2sccc12**

bond	length (Å)
O1=S2	1.434
S2=O3	1.430
S2-C4	1.786
C4:C5	1.387
C5:C6	1.391
C6:C7	1.387
C7:C8	1.392
C8:N9	1.332
S2-C10	1.763
C10:C11	1.384
C11:C12	1.400
C12:C13	1.383
C13:C14	1.396
C14:S15	1.728
S15:C16	1.726
C16:C17	1.356
C17:C18	1.435
N9:C4	1.329
C18:C10	1.410
C18:C14	1.411

angle	value (degrees)
O1-S2-O3	120.7
O1-S2-C4	106.2
O1-S2-C10	108.2
O3-S2-C4	108.1
O3-S2-C10	108.9
C4-S2-C10	103.3
S2-C4-C5	119.4
S2-C4-N9	115.3
C5-C4-N9	125.3
C4-C5-C6	117.1
C5-C6-C7	118.8
C6-C7-C8	118.9
C7-C8-N9	123.2
C8-N9-C4	116.7

**O=S(=O)(c1cccnc1)C1CCCCCC1**

bond	length (Å)
O1=S2	1.435
S2=O3	1.436
S2-C4	1.765
C4:C5	1.389
C5:C6	1.387
C6:C7	1.391
C7:N8	1.336
N8:C9	1.334
S2-C10	1.795
C10-C11	1.536
C11-C12	1.531
C12-C13	1.528
C13-C14	1.524
C14-C15	1.526
C15-C16	1.532
C9:C4	1.393
C16-C10	1.526

angle	value (degrees)
O1-S2-O3	120.6
O1-S2-C4	107.3
O1-S2-C10	107.7
O3-S2-C4	107.4
O3-S2-C10	107.7
C4-S2-C10	105.2
S2-C4-C5	120.3
S2-C4-C9	120.0
C5-C4-C9	119.7
C4-C5-C6	117.7
C5-C6-C7	118.6
C6-C7-N8	124.1
C7-N8-C9	117.1
N8-C9-C4	122.8

**O=S(=O)(c1cccnc1)[C@H]1CCCCS1**

bond	length (Å)
O1=S2	1.433
S2=O3	1.431
S2-C4	1.760
C4:C5	1.390
C5:C6	1.386
C6:C7	1.391
C7:N8	1.336
N8:C9	1.334
S2-C10	1.796
C10-C11	1.523
C11-C12	1.526
C12-C13	1.523
C13-C14	1.519
C14-S15	1.811
C9:C4	1.392
S15-C10	1.810

angle	value (degrees)
O1-S2-O3	121.0
O1-S2-C4	107.9
O1-S2-C10	106.2
O3-S2-C4	107.8
O3-S2-C10	107.8
C4-S2-C10	105.0
S2-C4-C5	120.1
S2-C4-C9	120.0
C5-C4-C9	119.9
C4-C5-C6	117.5
C5-C6-C7	118.6
C6-C7-N8	124.1
C7-N8-C9	117.1
N8-C9-C4	122.7

**O=S(=O)(c1cccnc1)[C@H]1CS[C@@]2(/N=N/c3nnc[nH]3)NCS[C@@H]12**

bond	length (Å)
O1=S2	1.431
S2=O3	1.433
S2-C4	1.760
C4:C5	1.390
C5:C6	1.385
C6:C7	1.392
C7:N8	1.336
N8:C9	1.334
S2-C10	1.790
C10-C11	1.518
C11-S12	1.822
S12-C13	1.836
C13-N14	1.473
N14=N15	1.249
N15-C16	1.394
C16:N17	1.309
N17:N18	1.375
N18:C19	1.312
C19:N20	1.355
C13-N21	1.441
N21-C22	1.443
C22-S23	1.850
S23-C24	1.820
C9:C4	1.392
C24-C10	1.522
C24-C13	1.547
N20:C16	1.359

angle	value (degrees)
O1-S2-O3	120.8
O1-S2-C4	108.4
O1-S2-C10	110.0
O3-S2-C4	108.8
O3-S2-C10	106.0
C4-S2-C10	101.1
S2-C4-C5	120.0
S2-C4-C9	119.9
C5-C4-C9	120.1
C4-C5-C6	117.5
C5-C6-C7	118.5
C6-C7-N8	124.2
C7-N8-C9	117.2
N8-C9-C4	122.5

**O=S(=O)(c1cccnc1)c1c[nH]nc1/C=N/O**

bond	length (Å)
O1=S2	1.427
S2=O3	1.435
S2-C4	1.760
C4:C5	1.388
C5:C6	1.386
C6:C7	1.391
C7:N8	1.336
N8:C9	1.334
S2-C10	1.746
C10:C11	1.378
C11:N12	1.343
N12:N13	1.343
N13:C14	1.330
C14-C15	1.452
C15=N16	1.276
N16-O17	1.389
C9:C4	1.391
C14:C10	1.423

angle	value (degrees)
O1-S2-O3	120.7
O1-S2-C4	107.9
O1-S2-C10	109.7
O3-S2-C4	107.4
O3-S2-C10	104.7
C4-S2-C10	105.4
S2-C4-C5	120.3
S2-C4-C9	119.7
C5-C4-C9	119.9
C4-C5-C6	117.6
C5-C6-C7	118.6
C6-C7-N8	124.1
C7-N8-C9	117.1
N8-C9-C4	122.7